Computed electron affinities of radicals (gas phase, 298.15 K, machine-learned potential, ±0.03 eV)

radical: anion | electron affinity (eV)
CC(=O)O[C](CN)C(=O)NCN(C)C: CC(=O)O[C-](CN)C(=O)NCN(C)C | 1.767
[O]C1C=COC1: [O-]C1C=COC1 | 2.107
[CH2]C(=O)OC(CN)C(=O)NCN(C)C: [CH2-]C(=O)OC(CN)C(=O)NCN(C)C | 2.459
CC(=O)OC(CN)C(=O)[N]CN(C)C: CC(=O)OC(CN)C(=O)[N-]CN(C)C | 3.134
CSCOCc1ccnc(C(F)(F)B([O])O)n1: CSCOCc1ccnc(C(F)(F)B([O-])O)n1 | 3.681